Isomers, calculated (isolated molecules, 298.15 K)

C12H15N (±1 kJ/mol)

isomer: ΔH relative to the lowest isomer listed (kJ/mol)
C(=N/Cc1ccccc1)/C1CCC1: 11
C(=N\Cc1ccccc1)/C1CCC1: 0

C7H13F3NO2P (±3 kJ/mol)

CO/C(COC(F)(F)F)=N/CP(C)C: 26
CO/C(CP(C)C)=N/COC(F)(F)F: 0

C9H9FN2 (±2 kJ/mol)

Fc1ccc(C2=NNCC2)cc1: 105
N#C[C@@H](F)Cc1ccc(N)cc1: 43
NCc1ccc2c(F)c[nH]c2c1: 41
N#CC[C@@H](F)c1ccc(N)cc1: 23
NCc1c[nH]c2cc(F)ccc12: 16
NCc1cccc2cc(F)[nH]c12: 11
NCc1cc2cccc(F)c2[nH]1: 7
N#Cc1ccc(C[C@@H](N)F)cc1: 0

C12H15NO3 (±1.1 kJ/mol)

C/N=C(\CC(=O)O)Cc1ccc(OC)cc1: 7
C/N=C(/CC(=O)O)Cc1ccc(OC)cc1: 0

C4H2ClF3N2 (±1.9 kJ/mol)

FC(F)(F)c1[nH]ncc1Cl: 57
FC(F)(F)c1nc(Cl)c[nH]1: 0

C5H6N2O3S (±2 kJ/mol)

CSc1ccc(N[N+](=O)[O-])o1: 418
C[S@@](=O)c1ccc([N+](=O)[O-])[nH]1: 387
CS(=O)(=O)c1cc(C=O)n[nH]1: 149
CS(=O)(=O)c1cc(C=O)[nH]n1: 148
C[S@@](=O)c1cc(C(=O)O)n[nH]1: 108
CS(=O)(=O)c1nc(C=O)c[nH]1: 96
CS(=O)(=O)c1c[nH]c(C=O)n1: 86
C[S@@](=O)c1cc(=O)[nH]c(=O)[nH]1: 0

C7H8O4 (±2 kJ/mol)

O=C=C(CC(=O)O)C[C@@H]1CO1: 143
O=C=C(CCC(=O)O)[C@@H]1CO1: 136
COC(=O)C(=C=O)CC(C)=O: 41
CC(=O)CC(=C=O)CC(=O)O: 23
O=C(O)[C@@H](O)Cc1ccco1: 0

C8H8F2 (±1.9 kJ/mol)

C#CC/C=C/C(=C)C(F)F: 282
FCc1cccc(CF)c1: 46
Cc1ccccc1C(F)F: 0